**Calculated reaction thermochemistry (isolated molecules, 298.15 K, from a machine-learned potential, ±3 kJ/mol)**

{"reaction": "NCSCS + hydrogen peroxide (OO) → NCS(=O)CS + water (O)", "type": "oxidation of the sulfur atom with hydrogen peroxide", "reaction_enthalpy_kj_per_mol": -225}
{"reaction": "NCSC[N+](=O)[O-] + chlorine (ClCl) → NC(Cl)SC[N+](=O)[O-] + hydrogen chloride (Cl)", "type": "chlorination of a saturated carbon", "reaction_enthalpy_kj_per_mol": -129}
{"reaction": "Nc1ccc(CSCBr)cc1 + methane (C) → CSCBr + Cc1ccc(N)cc1", "type": "exchange of groups with methane", "reaction_enthalpy_kj_per_mol": 24}
{"reaction": "Nc1ccc(CSCC(=O)O)cc1 + methane (C) → acetic acid (CC(=O)O) + CSCc1ccc(N)cc1", "type": "exchange of groups with methane", "reaction_enthalpy_kj_per_mol": 11}
{"reaction": "O=C(O)CCSCBr + hydrogen peroxide (OO) → O=C(O)CCS(=O)CBr + water (O)", "type": "oxidation of the sulfur atom with hydrogen peroxide", "reaction_enthalpy_kj_per_mol": -209}
{"reaction": "O=C(O)CCSCCCO → C=CCSCCC(=O)O + water (O)", "type": "loss of water", "reaction_enthalpy_kj_per_mol": 40}
{"reaction": "O=C(O)CCSCc1cccs1 + chlorine (ClCl) → O=C(O)C(Cl)CSCc1cccs1 + hydrogen chloride (Cl)", "type": "chlorination of a saturated carbon", "reaction_enthalpy_kj_per_mol": -108}
{"reaction": "O=C(O)CSCC(=O)O + methane (C) → acetic acid (CC(=O)O) + CSCC(=O)O", "type": "exchange of groups with methane", "reaction_enthalpy_kj_per_mol": 4}
{"reaction": "O=C(O)CSCCc1ccccc1 + methane (C) → CCSCC(=O)O + toluene (Cc1ccccc1)", "type": "exchange of groups with methane", "reaction_enthalpy_kj_per_mol": 16}
{"reaction": "O=C(O)CSCCl + methane (C) → CCSCCl + formic acid (O=CO)", "type": "exchange of groups with methane", "reaction_enthalpy_kj_per_mol": 31}
{"reaction": "O=C(O)CSCO + chlorine (ClCl) → O=C(O)C(Cl)SCO + hydrogen chloride (Cl)", "type": "chlorination of a saturated carbon", "reaction_enthalpy_kj_per_mol": -106}
{"reaction": "O=C(O)CSC[N+](=O)[O-] + methylamine (CN) → CNC(=O)CSC[N+](=O)[O-] + water (O)", "type": "condensation of the acid with methylamine", "reaction_enthalpy_kj_per_mol": -35}